Calculated positions (pm), a relaxed molecule. Atoms in the order of the SMILES, hydrogens last

atom x y z
N1 -70.5 169.5 228.1
C2 -14.3 102.2 152.8
C3 56.6 9.1 60.9
O4 192.4 1.2 94.8
C5 -8.3 -129.2 73.9
N6 26.1 -181.0 206.0
C7 52.5 61.8 -81.3
O8 -85.0 68.0 -120.1
C9 -107.4 123.0 -240.3
F10 -45.3 56.7 -338.5
F11 -237.0 120.1 -263.4
F12 -65.6 249.5 -247.1
H13 195.6 -63.0 167.5
H14 37.3 -193.2 -1.6
H15 -115.3 -122.1 54.2
H16 19.5 -281.7 208.5
H17 -36.3 -144.4 276.6
H18 107.1 -7.4 -145.2
H19 98.0 160.5 -85.9

Bonds of each atom but hydrogen, with their lengths:
N1: C2 115.6
C2: N1 115.6, C3 148.8
C3: C2 148.8, O4 140.2, C5 153.3, C7 151.7
O4: C3 140.2, H13 97.0
C5: C3 153.3, N6 146.0, H14 109.0, H15 109.0
N6: C5 146.0, H16 100.9, H17 101.1
C7: C3 151.7, O8 143.0, H18 108.9, H19 108.8
O8: C7 143.0, C9 134.1
C9: O8 134.1, F10 133.8, F11 131.7, F12 133.4
F10: C9 133.8
F11: C9 131.7
F12: C9 133.4

Triple bond: N1#C2

SMILES: N#C[C@@](O)(CN)COC(F)(F)F